## Bond dissociation enthalpies (calculated, isolated molecules, 298.15 K, some bonds left out, ±1.8 kJ/mol)

### CN(C)CNCS

bond: radicals formed, bond dissociation enthalpy (kJ/mol)
N-H: CN(C)C[N]CS + [H], 403
C-H: [CH2]N(C)CNCS + [H], 389
C-H: CN(C)[CH]NCS + [H], 384
C-H: CN(C)CN[CH]S + [H], 379
S-H: CN(C)CNC[S] + [H], 356
C-N: [CH3] + C[N]CNCS, 336
C-N: CN(C)C[NH] + [CH2]S, 330
C-N: [CH2]N(C)C + [NH]CS, 327
C-N: C[N]C + [CH2]NCS, 313
C-S: [CH2]NCN(C)C + [SH], 290

### CN(C)CNCS(C)(=O)=O

C-H: [CH2]S(=O)(=O)CNCN(C)C + [H], 433
N-H: CN(C)C[N]CS(C)(=O)=O + [H], 408
C-H: [CH2]N(C)CNCS(C)(=O)=O + [H], 395
C-H: CN(C)[CH]NCS(C)(=O)=O + [H], 384
C-H: CN(C)CN[CH]S(C)(=O)=O + [H], 374
C-N: CN(C)C[NH] + [CH2]S(C)(=O)=O, 367
C-N: [CH2]N(C)C + CS(=O)(=O)C[NH], 334
C-N: [CH3] + C[N]CNCS(C)(=O)=O, 333
C-N: C[N]C + [CH2]NCS(C)(=O)=O, 316
C-S: CN(C)CNC[S](=O)=O + [CH3], 281
C-S: [CH2]NCN(C)C + C[S](=O)=O, 277

### CNC

N-H: C[N]C + [H], 393
C-H: [CH2]NC + [H], 386
C-N: [CH3] + C[NH], 340

### CNCBr

N-H: C[N]CBr + [H], 418
C-H: CN[CH]Br + [H], 408
C-H: [CH2]NCBr + [H], 396
C-N: C[NH] + [CH2]Br, 369
C-N: [CH3] + [NH]CBr, 364
C-Br: [CH2]NC + [Br], 288

### CNCC(=O)OC

C-O: CNC[C]=O + C[O], 416
C-H: [CH2]OC(=O)CNC + [H], 416
N-H: C[N]CC(=O)OC + [H], 407
C-H: [CH2]NCC(=O)OC + [H], 389
C-C: [CH2]NC + CO[C]=O, 360
C-N: [CH3] + COC(=O)C[NH], 342
C-H: CN[CH]C(=O)OC + [H], 333
C-N: C[NH] + [CH2]C(=O)OC, 330

### CNCC(C)C

C-H: [CH2]C(C)CNC + [H], 425
C-H: CNC[C](C)C + [H], 406
N-H: C[N]CC(C)C + [H], 391
C-H: [CH2]NCC(C)C + [H], 385
C-H: CN[CH]C(C)C + [H], 385
C-C: C[CH]CNC + [CH3], 370
C-N: C[NH] + [CH2]C(C)C, 345
C-N: [CH3] + CC(C)C[NH], 338
C-C: [CH2]NC + C[CH]C, 335

### CNCC(F)(F)F

C-F: CNC[C](F)F + [F], 532
N-H: C[N]CC(F)(F)F + [H], 399
C-H: [CH2]NCC(F)(F)F + [H], 390
C-C: [CH2]NC + F[C](F)F, 386
C-H: CN[CH]C(F)(F)F + [H], 381
C-N: C[NH] + [CH2]C(F)(F)F, 353
C-N: [CH3] + [NH]CC(F)(F)F, 347

### CNCC=O

N-H: C[N]CC=O + [H], 398
C-H: [CH2]NCC=O + [H], 386
C-H: CNC[C]=O + [H], 369
C-N: [CH3] + [NH]CC=O, 341
C-C: [CH2]NC + [CH]=O, 316
C-N: C[NH] + [CH2]C=O, 316
C-H: CN[CH]C=O + [H], 306